Conformers of C=CCCc1cccc(B(O)O)c1, calculated (isolated molecules, atoms numbered as in the SMILES, hydrogens last, machine-learned potential, ±0.4 kJ/mol)

conformer: shape | energy above the lowest (kJ/mol)
1: C1-C2-C3-C4 -113°; C2-C3-C4-C5 66°; C3-C4-C5-C6 -100°; C8-C9-B10-O11 1°; C9-B10-O11-H24 0° | 0.00
2: C1-C2-C3-C4 -117°; C2-C3-C4-C5 -179°; C3-C4-C5-C6 -84°; C8-C9-B10-O11 180°; C9-B10-O11-H24 -180° | 8.70
3: C1-C2-C3-C4 119°; C2-C3-C4-C5 -180°; C3-C4-C5-C6 -89°; C8-C9-B10-O11 179°; C9-B10-O11-H24 180° | 8.72
4: C1-C2-C3-C4 -115°; C2-C3-C4-C5 68°; C3-C4-C5-C6 -96°; C8-C9-B10-O11 -179°; C9-B10-O11-H24 -180° | 9.37
5: C1-C2-C3-C4 -115°; C2-C3-C4-C5 66°; C3-C4-C5-C6 -98°; C8-C9-B10-O11 -27°; C9-B10-O11-H24 -5° | 10.75